Isomers (computed, gas phase, 298.15 K)

C8H14F3N3O2 (±3 kJ/mol):

isomer	relative enthalpy (kJ/mol)
CC(=O)NC[C@H](C(=O)NCCN)C(F)(F)F	0
CN(C)[C@H](CC(N)=O)C(=O)NCC(F)(F)F	22

C8H15BO4S (±1 kJ/mol):

isomer	relative enthalpy (kJ/mol)
OC[C@H]1C[C@H]2O[C@@H](B(O)O)C[C@H]2CS1	1
OC[C@H]1C[C@@H]2O[C@H](B(O)O)C[C@H]2CS1	10
OC[C@H]1C[C@H]2O[C@H](B(O)O)C[C@@H]2CS1	20
OC[C@H]1C[C@@H]2O[C@H](B(O)O)C[C@@H]2CS1	0

C15H15NO2 (±3 kJ/mol):

isomer	relative enthalpy (kJ/mol)
O=C(Cc1ccncc1)OCCc1ccccc1	19
CC#CCC(=O)O[C@H](C)Cc1ccc(C#N)cc1	165
Nc1ccc(CC(=O)OCc2ccccc2)cc1	0
CC#CC[C@H](C)OC(=O)Cc1ccc(C#N)cc1	161
C#CCCC(=O)O[C@H](C)Cc1ccc(C#N)cc1	173
Cc1ccc(COC(=O)Cc2ccncc2)cc1	17

C11H14ClNO2 (±3 kJ/mol):

isomer	relative enthalpy (kJ/mol)
COC(=O)[C@H](CN)Cc1ccc(Cl)cc1	0
CN(Cc1ccc(Cl)cc1)C(=O)CCO	9
COCC(=O)N(C)Cc1ccc(Cl)cc1	71
CN(C)[C@H](O)C(=O)Cc1ccc(Cl)cc1	62

C13H16 (±1 kJ/mol):

isomer	relative enthalpy (kJ/mol)
CC/C=C\c1cccc(C2CC2)c1	8
CC/C=C/c1cccc(C2CC2)c1	0

C14H20BClN2O3S (±1.3 kJ/mol):

isomer	relative enthalpy (kJ/mol)
OCCc1nccnc1/C(S)=C/[C@H]1CCCC[C@]1(Cl)B(O)O	14
OCCc1nccnc1/C(S)=C\[C@H]1CCCC[C@@]1(Cl)B(O)O	37
OCCc1nccnc1/C(S)=C\[C@H]1CCCC[C@]1(Cl)B(O)O	0
OCCc1nccnc1/C(S)=C/[C@H]1CCCC[C@@]1(Cl)B(O)O	39

C4H7NS2 (±0.7 kJ/mol):

isomer	relative enthalpy (kJ/mol)
N[C@]12S[C@H]1C[C@@H]2S	9
N[C@]12S[C@H]1C[C@H]2S	0

C6H7NO4 (±2 kJ/mol):

isomer	relative enthalpy (kJ/mol)
CC(=O)O[C@H]1CC(=O)NC1=O	42
C[C@H]1C(=O)NC(=O)[C@@H]1C(=O)O	0
CO[C@H]1C(=O)NC(=O)[C@@H]1C=O	164
O=C1NC(=O)[C@H](O)[C@H]1[C@H]1CO1	201